Calculated electron affinities of radicals (isolated molecules, 298.15 K, ±2 kJ/mol)

| radical | anion | electron affinity (kJ/mol) |
| --- | --- | --- |
| CC(C)c1csc([O])n1 | CC(C)c1csc([O-])n1 | 251 |